Bonds broken and formed (calculated, gas phase, 298.15 K, bond dissociation enthalpies in kJ/mol, from a machine-learned potential, ±1.9 kJ/mol):

C=C(C)C1CN1 + Cl → C=C(C)C1CN1Cl + [H][H]: ΔH 154.9 kJ/mol
  broken: N-H in C=C(C)C1CN1 396.0, Cl-H in Cl 431.1
  formed: N-Cl in C=C(C)C1CN1Cl 236.8, H-H in [H][H] 435.4

CC#CC1CN1 + ClCl → Cl + ClCC#CC1CN1: ΔH -100.6 kJ/mol
  broken: H-C in CC#CC1CN1 377.3, Cl-Cl in ClCl 242.0
  formed: H-Cl in Cl 431.1, C-Cl in ClCC#CC1CN1 288.8

CC(=O)C1CN1 + CCl → C + O=C(CCl)C1CN1: ΔH -1.2 kJ/mol
  broken: H-C in CC(=O)C1CN1 402.6, C-Cl in CCl 349.7
  formed: H-C in C 438.0, C-Cl in O=C(CCl)C1CN1 315.5

CC(=O)NC1CN1 + CCl → C + CC(=O)NC1NC1Cl: ΔH -23.0 kJ/mol
  broken: H-C in CC(=O)NC1CN1 434.8, C-Cl in CCl 349.7
  formed: H-C in C 438.0, C-Cl in CC(=O)NC1NC1Cl 369.5

CC(=O)OC1CN1 + Cl → O=C(CCl)OC1CN1 + [H][H]: ΔH 86.3 kJ/mol
  broken: C-H in CC(=O)OC1CN1 411.8, Cl-H in Cl 431.1
  formed: C-Cl in O=C(CCl)OC1CN1 321.2, H-H in [H][H] 435.4

CC(C)C1CN1 + CCl → CC(C)(C)C1CN1 + Cl: ΔH -39.6 kJ/mol
  broken: C-H in CC(C)C1CN1 400.6, C-Cl in CCl 349.7
  formed: C-C in CC(C)(C)C1CN1 358.8, H-Cl in Cl 431.1